Computed positions (Å) and forces (eV/Å, ±0.009), a distorted molecule. Atoms in the order of the SMILES, hydrogens last

NC[C@H](N)CC=O

Energy above the relaxed shape: 7.224 eV

atom  x (Å)   y (Å)   z (Å)   Fx (eV/Å)  Fy (eV/Å)  Fz (eV/Å)
N1    0.972   1.670   1.090   -10.091    -13.199    4.794
C2    0.127   1.518   -0.075  -11.178    -9.735     15.809
C3    -0.635  0.039   -0.205  4.117      3.760      -5.018
N4    -1.195  -0.233  1.011   -1.901     -5.807     2.533
C5    0.485   -0.877  -0.743  3.744      2.256      1.253
C6    0.067   -2.169  -1.077  -9.015     0.036      -1.026
O7    -1.203  -2.502  -1.214  4.751      1.428      0.944
H8    0.262   1.502   2.226   3.135      1.402      -4.758
H9    1.460   2.343   0.987   7.686      11.254     -0.360
H10   -0.859  2.046   0.139   0.809      0.063      -0.096
H11   0.412   1.985   -0.704  7.132      9.106      -14.956
H12   -1.422  0.159   -1.078  1.362      -0.265     2.015
H13   -1.698  -1.249  0.745   1.049      3.217      1.350
H14   -0.480  -0.602  1.740   -1.148     1.080      -1.755
H15   1.266   -0.405  -1.517  -2.293     -0.802     0.700
H16   1.409   -1.008  -0.017  -1.967     0.192      -0.290
H17   0.693   -2.878  -1.307  3.806      -3.988     -1.137